Computed conformers (isolated molecules, atoms numbered as in the SMILES, hydrogens last, ±0.1 kcal/mol):

C=Cc1cc(OCC)oc1C(N)=O:

conformer: shape | relative energy (kcal/mol)
1: C1-C2-C3-C4 0°; C4-C5-O6-C7 0°; C5-O6-C7-C8 -180°; O9-C10-C11-N12 0°; C10-C11-N12-H23 -1° | 0.00
2: C1-C2-C3-C4 0°; C4-C5-O6-C7 3°; C5-O6-C7-C8 80°; O9-C10-C11-N12 0°; C10-C11-N12-H23 180° | 0.90
3: C1-C2-C3-C4 -2°; C4-C5-O6-C7 -141°; C5-O6-C7-C8 64°; O9-C10-C11-N12 -1°; C10-C11-N12-H23 172° | 1.95
4: C1-C2-C3-C4 0°; C4-C5-O6-C7 -180°; C5-O6-C7-C8 180°; O9-C10-C11-N12 -1°; C10-C11-N12-H23 3° | 1.96
5: C1-C2-C3-C4 179°; C4-C5-O6-C7 -1°; C5-O6-C7-C8 -179°; O9-C10-C11-N12 1°; C10-C11-N12-H23 180° | 2.68

C1CN[C@@H]2[C@@H](CCC[C@H]2O[C@@H]2CN2)NC1:

1: C8-C9-O10-C11 -69°; C9-O10-C11-C12 165° | 0.00
2: C8-C9-O10-C11 177°; C9-O10-C11-C12 142° | 0.77
3: C8-C9-O10-C11 -148°; C9-O10-C11-C12 142° | 0.95
4: C8-C9-O10-C11 66°; C9-O10-C11-C12 167° | 1.31

C1CN[C@@H]2[C@H](CCC[C@@H]2O[C@@H]2CN2)NC1:

1: C8-C9-O10-C11 145°; C9-O10-C11-C12 168°; N3 on C4 equatorial; N14 on C5 equatorial; O10 on C9 axial; hydrogen bond N3-H···N13 2.14 Å | 0.00
2: C8-C9-O10-C11 110°; C9-O10-C11-C12 133°; N3 on C4 equatorial; N14 on C5 equatorial; O10 on C9 axial | 1.24
3: C8-C9-O10-C11 159°; C9-O10-C11-C12 -75°; N3 on C4 equatorial; N14 on C5 equatorial; O10 on C9 axial | 2.63
4: C8-C9-O10-C11 124°; C9-O10-C11-C12 -92°; N3 on C4 equatorial; N14 on C5 equatorial; O10 on C9 axial | 3.86
5: C8-C9-O10-C11 120°; C9-O10-C11-C12 140°; hydrogen bond N13-H···N3 2.18 Å | 5.29

C[Si](C)(C)Cc1cccc([SiH3])c1:

1: C1-Si2-C5-C6 -180°; Si2-C5-C6-C7 89° | 0.00
2: C1-Si2-C5-C6 60°; Si2-C5-C6-C7 91° | 0.01
3: C1-Si2-C5-C6 -174°; Si2-C5-C6-C7 -85° | 0.09

C=CC(=O)OCCC:

1: C1-C2-C3-O4 0°; C2-C3-O5-C6 -180°; C3-O5-C6-C7 -179°; O5-C6-C7-C8 63° | 0.00
2: C1-C2-C3-O4 1°; C2-C3-O5-C6 -179°; C3-O5-C6-C7 83°; O5-C6-C7-C8 178° | 0.06
3: C1-C2-C3-O4 0°; C2-C3-O5-C6 180°; C3-O5-C6-C7 -180°; O5-C6-C7-C8 -180° | 0.11
4: C1-C2-C3-O4 0°; C2-C3-O5-C6 180°; C3-O5-C6-C7 -83°; O5-C6-C7-C8 -60° | 0.14
5: C1-C2-C3-O4 -180°; C2-C3-O5-C6 180°; C3-O5-C6-C7 180°; O5-C6-C7-C8 -63° | 0.49

CC(C)(C)C(=O)CBr:

1: C1-C2-C5-O6 11°; C2-C5-C7-Br8 100° | 0.00
2: C1-C2-C5-O6 -101°; C2-C5-C7-Br8 -164° | 0.56